Calculated reaction thermochemistry (isolated molecules, 298.15 K, ±3 kJ/mol):

| reaction | ΔH (kJ/mol) | Gibbs energy of reaction (kJ/mol) |
| --- | --- | --- |
| CC(C)(C)C1CN(N)CCO1 + C ⇌ CC + CC(C)C1CN(N)CCO1 | 34.5 | 28.6 |
| CC(C)(C)C1CN(N)CCO1 + ClCl ⇌ CC(C)(C)C1OCCN(N)C1Cl + Cl | -134.7 | -130.4 |
| CC(C)(C)C1CN(N)CCO1 + ClCl ⇌ CC(C)(C)C1CN(N)C(Cl)CO1 + Cl | -132.9 | -130.5 |
| CC(C)(C)C1CN(S(C)(=O)=O)CCO1 + ClCl ⇌ CC(C)(C)C1(Cl)CN(S(C)(=O)=O)CCO1 + Cl | -132.1 | -128.3 |
| CC(C)(C)C1CN(S(C)(=O)=O)CCO1 + C ⇌ CC(C)C + CC1CN(S(C)(=O)=O)CCO1 | 14.6 | 5.3 |
| CC(C)(C)C1CN(S(C)(=O)=O)CCO1 + ClCl ⇌ CC(C)(C)C1CN(S(C)(=O)=O)C(Cl)CO1 + Cl | -136.4 | -133.2 |